Electron affinities of radicals, calculated (gas phase, 298.15 K, from a machine-learned potential, ±2 kJ/mol)

{"radical": "C=C(C)[CH]C(=O)ON=CCN", "anion": "C=C(C)[CH-]C(=O)ON=CCN", "electron_affinity_kj_per_mol": 192}
{"radical": "C=C(C)CC(=O)ON=CC[NH]", "anion": "C=C(C)CC(=O)ON=CC[NH-]", "electron_affinity_kj_per_mol": 159}